Geometry (computed, isolated molecules, Å, at the energy minimum):

**CCc1cccc(/C=C\C[N+](=O)[O-])c1, C11H13NO2**

Rotational constants (GHz): 1.000, 0.474, 0.338

27
CCc1cccc(/C=C\C[N+](=O)[O-])c1
C -1.071 -1.380 2.462
C -0.542 0.043 2.634
C -0.611 0.830 1.353
C -1.532 1.859 1.180
C -1.582 2.572 -0.015
C -0.719 2.255 -1.053
C 0.194 1.204 -0.913
C 1.089 0.881 -2.037
C 1.409 -0.334 -2.502
C 0.849 -1.623 -1.995
N 1.923 -2.406 -1.292
O 2.778 -2.917 -1.995
O 1.884 -2.462 -0.072
C 0.249 0.515 0.299
H -1.023 -1.929 3.402
H -0.482 -1.923 1.724
H -2.108 -1.367 2.126
H 0.493 0.003 2.976
H -1.113 0.561 3.405
H -2.204 2.115 1.989
H -2.292 3.379 -0.133
H -0.754 2.812 -1.980
H 1.503 1.732 -2.565
H 2.090 -0.414 -3.339
H 0.048 -1.482 -1.280
H 0.537 -2.260 -2.818
H 0.987 -0.265 0.440

**O=S(=O)(Nc1nncc2ccccc12)[C@H]1CCNCN1, C12H15N5O2S**

Rotational constants (GHz): 0.694, 0.198, 0.174

35
O=S(=O)(Nc1nncc2ccccc12)[C@H]1CCNCN1
O -0.382 -1.853 0.039
S -1.220 -0.830 0.574
O -2.391 -1.150 1.323
N -0.276 0.131 1.548
C 1.045 0.398 1.094
N 1.214 1.537 0.476
N 2.458 1.903 0.047
C 3.457 1.084 0.245
C 3.357 -0.165 0.914
C 4.462 -1.011 1.141
C 4.281 -2.186 1.828
C 3.004 -2.545 2.310
C 1.914 -1.737 2.093
C 2.085 -0.534 1.379
C -1.712 0.284 -0.730
C -2.421 -0.445 -1.864
C -2.885 0.613 -2.871
N -3.656 1.694 -2.265
C -2.961 2.275 -1.132
N -2.515 1.325 -0.109
H -0.784 1.002 1.695
H 4.415 1.420 -0.132
H 5.438 -0.722 0.776
H 5.121 -2.841 2.010
H 2.884 -3.470 2.855
H 0.936 -2.010 2.456
H -0.782 0.739 -1.088
H -1.753 -1.167 -2.334
H -3.282 -0.985 -1.462
H -2.009 1.062 -3.346
H -3.479 0.155 -3.659
H -4.559 1.346 -1.969
H -2.073 2.787 -1.505
H -3.606 3.010 -0.657
H -3.324 0.885 0.321

**C=C[C@H](C[C@@H](C=C)c1ccc(F)cc1)C(N)=O, C14H16FNO**

Rotational constants (GHz): 0.570, 0.314, 0.266

33
C=C[C@H](C[C@@H](C=C)c1ccc(F)cc1)C(N)=O
C 0.676 0.045 -3.852
C 0.383 -0.906 -2.968
C -0.123 -0.636 -1.581
C 0.887 -1.115 -0.535
C 0.431 -0.873 0.912
C 1.477 -1.371 1.869
C 1.317 -2.420 2.672
C 0.109 0.584 1.168
C 1.066 1.581 0.968
C 0.771 2.920 1.197
C -0.501 3.251 1.629
F -0.795 4.544 1.850
C -1.476 2.297 1.841
C -1.158 0.962 1.607
C -1.439 -1.382 -1.395
N -2.550 -0.604 -1.345
O -1.484 -2.594 -1.298
H 1.053 -0.199 -4.834
H 0.551 1.094 -3.613
H 0.514 -1.952 -3.222
H -0.286 0.439 -1.465
H 1.838 -0.609 -0.717
H 1.052 -2.184 -0.672
H -0.479 -1.455 1.079
H 2.418 -0.828 1.878
H 0.391 -2.980 2.682
H 2.106 -2.747 3.334
H 2.058 1.317 0.627
H 1.505 3.698 1.045
H -2.455 2.596 2.185
H -1.911 0.201 1.766
H -3.446 -1.057 -1.323
H -2.502 0.385 -1.493

**C=C[C@@H](C[C@@H](C=C)C(N)=O)c1ccc(F)cc1, C14H16FNO**

Rotational constants (GHz): 0.581, 0.302, 0.257

33
C=C[C@@H](C[C@@H](C=C)C(N)=O)c1ccc(F)cc1
C -3.585 -0.497 0.444
C -2.586 0.134 1.060
C -1.115 -0.054 0.795
C -0.829 -1.154 -0.226
C 0.663 -1.390 -0.450
C 1.348 -1.873 0.793
C 2.419 -1.295 1.338
C 0.858 -2.338 -1.638
N 2.044 -2.994 -1.664
O 0.024 -2.466 -2.514
C -0.495 1.266 0.379
C -0.930 1.915 -0.778
C -0.359 3.113 -1.187
C 0.655 3.658 -0.418
F 1.212 4.817 -0.806
C 1.109 3.052 0.737
C 0.525 1.850 1.127
H -4.612 -0.284 0.703
H -3.415 -1.236 -0.326
H -2.821 0.872 1.819
H -0.648 -0.333 1.745
H -1.290 -2.087 0.108
H -1.282 -0.910 -1.186
H 1.131 -0.447 -0.755
H 0.921 -2.755 1.262
H 2.875 -1.687 2.237
H 2.858 -0.408 0.899
H 2.723 -2.871 -0.937
H 2.251 -3.573 -2.456
H -1.731 1.482 -1.363
H -0.688 3.624 -2.079
H 1.899 3.514 1.311
H 0.871 1.358 2.027

**N#Cc1cc(C#Cc2coc(O)n2)nc([N+](=O)[O-])c1, C11H4N4O4**

Rotational constants (GHz): 0.684, 0.141, 0.117

23
N#Cc1cc(C#Cc2coc(O)n2)nc([N+](=O)[O-])c1
N -0.179 3.004 4.619
C -0.285 2.752 3.494
C -0.417 2.435 2.100
C -0.090 1.165 1.639
C -0.234 0.895 0.274
C 0.090 -0.396 -0.236
C 0.373 -1.503 -0.632
C 0.697 -2.789 -1.121
C 0.615 -3.238 -2.395
O 1.029 -4.546 -2.405
C 1.333 -4.792 -1.124
O 1.765 -6.019 -0.886
N 1.170 -3.821 -0.296
N -0.674 1.814 -0.599
C -0.970 2.997 -0.116
N -1.457 3.991 -1.117
O -1.532 3.640 -2.274
O -1.744 5.096 -0.677
C -0.875 3.400 1.205
H 0.266 0.400 2.311
H 0.313 -2.807 -3.330
H 1.949 -6.075 0.057
H -1.142 4.398 1.509

**CS[C@H]1NC[C@H](C(=O)O)[C@H](CCOc2nn[nH]n2)[C@H]1N(C)C, C12H22N6O3S**

Rotational constants (GHz): 0.526, 0.164, 0.145

44
CS[C@H]1NC[C@H](C(=O)O)[C@H](CCOc2nn[nH]n2)[C@H]1N(C)C
C 0.806 -1.256 -4.569
S 1.518 -0.690 -3.015
C 0.015 0.017 -2.267
N -1.032 -0.994 -2.197
C -0.767 -2.012 -1.197
C -0.528 -1.457 0.218
C -1.843 -1.003 0.800
O -2.233 0.137 0.891
O -2.578 -2.051 1.204
C 0.565 -0.372 0.205
C 0.762 0.331 1.554
C 0.896 -0.585 2.754
O -0.365 -1.177 3.142
C -1.205 -0.378 3.780
N -2.488 -0.755 3.990
N -3.044 0.239 4.636
N -2.108 1.145 4.782
N -0.924 0.822 4.266
C 0.296 0.672 -0.891
N 1.260 1.765 -0.855
C 2.678 1.463 -0.946
C 0.907 2.858 -1.735
H 1.600 -1.764 -5.111
H -0.014 -1.941 -4.379
H 0.454 -0.411 -5.158
H -0.337 0.792 -2.951
H -1.921 -0.539 -2.022
H 0.128 -2.552 -1.506
H -1.596 -2.719 -1.185
H -0.202 -2.289 0.843
H -3.325 -1.695 1.705
H 1.488 -0.908 -0.042
H 1.668 0.934 1.504
H -0.054 1.033 1.726
H 1.300 -0.045 3.608
H 1.533 -1.442 2.542
H -2.278 2.023 5.239
H -0.661 1.136 -0.628
H 2.933 0.608 -0.323
H 3.233 2.325 -0.571
H 3.019 1.253 -1.965
H -0.145 3.111 -1.603
H 1.085 2.638 -2.798
H 1.503 3.733 -1.475